**Calculated isomers (isolated molecules, 298.15 K)**

C14H12O3 (±0.012 eV):

| isomer | ΔH relative to the lowest isomer listed (eV) |
| --- | --- |
| O=C(/C=C(/O)c1ccccc1)Cc1ccco1 | 0.598 |
| O=C(/C=C(\O)c1ccccc1)Cc1ccco1 | 0.000 |

C13H12N8O2S (±0.04 eV):

| isomer | ΔH relative to the lowest isomer listed (eV) |
| --- | --- |
| N#Cc1cnc(Oc2nnno2)cc1NNCCCc1nccs1 | 2.270 |
| O=C(Nc1ncco1)N[C@@H]1Cc2nnc(Sc3cc[nH]n3)nc2C1 | 0.000 |

C5H5NO (±0.014 eV):

| isomer | ΔH relative to the lowest isomer listed (eV) |
| --- | --- |
| C#CC1=NOCC1 | 2.103 |
| CO[C@@H]1C=C1C#N | 1.864 |
| C#C[C@@H]1N[C@H]1C=O | 1.755 |
| C#C[C@@H]1CN1C=O | 1.611 |
| C=C(C#N)[C@@H]1CO1 | 0.656 |
| N#CC(=O)C1CC1 | 0.000 |